Computed enthalpies of isomers of C10H18Si (isolated molecules, 298.15 K, ±0.9 kJ/mol)

isomer: enthalpy above the lowest of these (kJ/mol)
C=C(C)/C=C\C(=C)[Si](C)(C)C: 25
C=C(C)/C=C/C(=C)[Si](C)(C)C: 0